**Calculated reaction energies (isolated molecules, 298.15 K, ±0.7 kcal/mol)**

reaction: ΔH (kcal/mol); ΔG (kcal/mol)
NCc1c[nH]c(F)n1 + nitric acid (O[N+](=O)[O-]) -> NCc1nc(F)[nH]c1[N+](=O)[O-] + water (O): -27.6; -26.2
NC(=O)CC(=O)C(O)C=O + hydrogen ([H][H]) -> NC(=O)CC(O)C(O)C=O: -19.4; -10.5
C1=CC(c2ccco2)C=CO1 + hydrogen bromide (Br) -> BrC1COC=CC1c1ccco1: -14.3; -3.0